Isomers, computed (gas phase, 298.15 K)

C6H9NO (±1.5 kJ/mol):

isomer	relative enthalpy (kJ/mol)
CCc1nc(C)co1	0.0
CC(=O)NC1=CCC1	76.0
C=CCCC(=O)N=C	105.3
N[C@@H]1C[C@@H]1/C=C/C=O	146.0
C#CC[C@@H](CC)N=O	368.2

C8H7NO (±0.8 kJ/mol):

isomer	relative enthalpy (kJ/mol)
C#C/C=N\C(=O)CCC#C	0.0
C#C/C=N/C(=O)CCC#C	0.1

C6H13FO2 (±1.7 kJ/mol):

isomer	relative enthalpy (kJ/mol)
CC(C)CC(O)(O)CF	0.0
CC(C)[C@@H](O)[C@H](O)CF	27.8
CC[C@@](O)(CCF)OC	37.0

C5H6FNO2 (±1.7 kJ/mol):

isomer	relative enthalpy (kJ/mol)
O=C1C[C@@H](CF)C(=O)N1	0.0
O=C[C@@H]1NC(=O)[C@H]1CF	167.6
C#CCN[C@@H](F)C(=O)O	241.5
CC#C[C@@H](NF)C(=O)O	399.4